# Tautomers (calculated, gas phase, 298.15 K, machine-learned potential, ±2 kJ/mol)

tautomer A: tautomer B, ΔH (A to B) (kJ/mol), ΔG (A to B) (kJ/mol)
COC(=O)CC(=O)OCC=O: COC(=O)C=C(O)OC=CO, 64.9, 69.2
COC(=O)CC(=O)OCC=O: COC(O)=CC(=O)OCC=O, 37.1, 41.8
COC(=O)CC(=O)OCC=O: COC(=O)CC(=O)OC=CO, 23.0, 26.2
COC(=O)CC(=O)OCC=O: COC(O)=CC(=O)OC=CO, 63.7, 68.2
C=C(C)C1NC(=O)C1C(=O)O: C=C(C)C1NC(=O)C1=C(O)O, 77.4, 76.5
C=C(C)C1NC(=O)C1C(=O)O: C=C(C)C1N=C(O)C1C(=O)O, 69.9, 70.4
C=C(C)C1NC(=O)C1C(=O)O: C=C(C)C1NC(O)=C1C(=O)O, 82.3, 81.9
C=C(C)C1NC(=O)C1C(=O)O: C=C(C)C1N=C(O)C1=C(O)O, 157.5, 156.4
C=C(S)C[Si](C)(CC(F)F)n1nc2ncc(P(C)C)nc2n1: CC(S)=C[Si](C)(CC(F)F)n1nc2ncc(P(C)C)nc2n1, -3.2, -5.8
C=C(S)C[Si](C)(CC(F)F)n1nc2ncc(P(C)C)nc2n1: CC(=S)C[Si](C)(CC(F)F)n1nc2ncc(P(C)C)nc2n1, -19.0, -19.1